# Conformers (calculated, isolated molecules, atoms numbered as in the SMILES, hydrogens last, ±0.1 kcal/mol)

## C1CC[C@H]2S[C@H]3CNCO[C@H]3C[C@H]2C1

conformer: shape; energy above the lowest (kcal/mol)
1: differs in other angles; 0.00
2: differs in other angles; 3.77
3: differs in other angles; 4.76
4: differs in other angles; 5.41
5: differs in other angles; 6.51

## C1CC[C@H]2S[C@@H]3CNCO[C@H]3C[C@@H]2C1

1: differs in other angles; 0.00
2: differs in other angles; 2.22
3: differs in other angles; 3.30

## C1CC[C@H]2S[C@H]3NCC[C@H]3C[C@@H]2C1

conformer: shape | energy above the lowest (kcal/mol)
1: S5 on C4 equatorial; C11 on C12 equatorial; C3 on C4 equatorial; N7 on C6 equatorial; C9 on C10 axial; C13 on C12 equatorial | 0.00
2: S5 on C4 equatorial; C11 on C12 equatorial; C3 on C4 equatorial; N7 on C6 equatorial; C9 on C10 axial; C13 on C12 equatorial | 1.79
3: differs in other angles | 5.57
4: differs in other angles | 6.46
5: differs in other angles | 7.30

## C1CC[C@H]2S[C@H]3NCC[C@@H]3C[C@H]2C1

1: S5 on C4 axial; C11 on C12 equatorial; C3 on C4 equatorial; N7 on C6 equatorial; C9 on C10 equatorial; C13 on C12 axial | 0.00
2: differs in other angles | 4.97
3: differs in other angles | 6.26